**Conformers of COC(=O)[C@@H]1CC[C@H](Oc2ccccc2)CC1 (calculated, gas phase, atoms numbered as in the SMILES, hydrogens last, ±0.4 kJ/mol)**

{"conformer": "1", "shape": "C1-O2-C3-O4 1°; O2-C3-C5-C6 -163°; C7-C8-O9-C10 165°; C8-O9-C10-C11 -8°; C3 on C5 equatorial; O9 on C8 axial", "relative_energy_kj_per_mol": 0.00}
{"conformer": "2", "shape": "C1-O2-C3-O4 0°; O2-C3-C5-C6 -68°; C7-C8-O9-C10 163°; C8-O9-C10-C11 177°; C3 on C5 equatorial; O9 on C8 axial", "relative_energy_kj_per_mol": 0.17}
{"conformer": "3", "shape": "C1-O2-C3-O4 0°; O2-C3-C5-C6 -46°; C7-C8-O9-C10 163°; C8-O9-C10-C11 -7°; C3 on C5 axial; O9 on C8 equatorial", "relative_energy_kj_per_mol": 1.51}